Computed conformers of C1CC[C@@H]2C[C@@H]3CNN[C@H]3C[C@H]2CC1 (isolated molecules, atoms numbered as in the SMILES, hydrogens last, ±0.4 kJ/mol)

conformer  shape                                                                                  ΔE (kJ/mol)
1          C3 on C4 equatorial; C7 on C6 equatorial; N9 on C10 equatorial; C13 on C12 equatorial  0.0
2          C3 on C4 equatorial; C7 on C6 equatorial; N9 on C10 equatorial; C13 on C12 equatorial  4.8
3          C3 on C4 equatorial; C7 on C6 equatorial; N9 on C10 equatorial; C13 on C12 equatorial  18.1
4          C3 on C4 equatorial; C7 on C6 equatorial; N9 on C10 equatorial; C13 on C12 equatorial  25.6